**Bond lengths and angles (computed, isolated molecules, atoms numbered as in the SMILES, hydrogens last)**

O[C@H]1CS[C@@H]1Cl:

bond,length (Å)
O1-C2,1.401
C2-C3,1.527
C3-S4,1.837
S4-C5,1.824
C5-Cl6,1.767
C5-C2,1.530

angle,value (degrees)
O1-C2-C3,113.3
O1-C2-C5,117.0
C3-C2-C5,94.9
C2-C3-S4,90.2
C3-S4-C5,75.9
S4-C5-Cl6,117.7
S4-C5-C2,90.6
Cl6-C5-C2,116.3

O[C@H]1CSC[C@H]2N[C@]12Cl:

bond,length (Å)
O1-C2,1.402
C2-C3,1.560
C3-S4,1.848
S4-C5,1.851
C5-C6,1.497
C6-N7,1.487
N7-C8,1.450
C8-Cl9,1.786
C8-C2,1.500
C8-C6,1.471

angle,value (degrees)
O1-C2-C3,110.3
O1-C2-C8,118.0
C3-C2-C8,103.0
C2-C3-S4,119.9
C3-S4-C5,105.7
S4-C5-C6,99.9
C5-C6-N7,140.6
C5-C6-C8,112.9
N7-C6-C8,58.7
C6-N7-C8,60.1
N7-C8-Cl9,113.2
N7-C8-C2,133.6
N7-C8-C6,61.2
Cl9-C8-C2,110.2